## Computed tautomeric equilibria (gas phase, 298.15 K, ±0.02 to 0.04 eV)

tautomer A: tautomer B | ΔH (A to B) (eV) | ΔG (A to B) (eV)
CCOC(=O)C(O)=C(N)O: CCOC(=O)C(O)C(N)=O | -0.432 | -0.425
CCOC(=O)C(O)C(=N)O: CCOC(=O)C(O)C(N)=O | -0.565 | -0.552
CCOC(=O)C(=O)C(N)O: CCOC(=O)C(O)C(N)=O | -0.915 | -0.871
CCOC(O)C(=O)C(N)=O: CCOC(=O)C(O)C(N)=O | -0.733 | -0.703
CC(C)N(C(O)=Nc1ccccc1)c1ccc2ccncc2c1: CC(C)N(C(=O)Nc1ccccc1)c1ccc2ccncc2c1 | -0.654 | -0.659
O=C1C=Cc2c(C3CC3)c[nH]c2C1: Oc1ccc2c(C3CC3)c[nH]c2c1 | -0.496 | -0.475
OC1=CC2=NC=C(C3CC3)C2=CC1: Oc1ccc2c(C3CC3)c[nH]c2c1 | -1.217 | -1.212
O=C1C=c2[nH]cc(C3CC3)c2=CC1: Oc1ccc2c(C3CC3)c[nH]c2c1 | -0.865 | -0.829
O=C1CC=C2C(C3CC3)=CN=C2C1: Oc1ccc2c(C3CC3)c[nH]c2c1 | -1.184 | -1.156
C=CC(=O)C=C(O)Cc1ccncc1: C=CC(O)=CC(=O)Cc1ccncc1 | -0.033 | -0.020
C=CC(=O)CC(=O)Cc1ccncc1: C=CC(O)=CC(=O)Cc1ccncc1 | -0.176 | -0.151
C=CC(=O)CC(O)=Cc1ccncc1: C=CC(O)=CC(=O)Cc1ccncc1 | -0.430 | -0.414
C=CC(=O)CC(=O)C=C1C=CNC=C1: C=CC(O)=CC(=O)Cc1ccncc1 | -0.614 | -0.590
CN(C)C=C(O)OCC=O: CN(C)CC(=O)OCC=O | -0.931 | -0.935
CN(C)C=C(O)OC=CO: CN(C)CC(=O)OCC=O | -1.226 | -1.211
CN(C)CC(=O)OC=CO: CN(C)CC(=O)OCC=O | -0.321 | -0.340
C=C(O)C=COCC(=C)c1ccc(C)cc1: C=C(COC=CC(C)=O)c1ccc(C)cc1 | -0.488 | -0.520
C=CCC(O)C(O)C=C(O)OC: C=CCC(O)C(O)CC(=O)OC | -1.144 | -1.129
C=C(O)c1ccc(OCC)cc1Oc1cnno1: CCOc1ccc(C(C)=O)c(Oc2cnno2)c1 | -0.494 | -0.505